Isomers (calculated, isolated molecules, 298.15 K, ±1.2 kJ/mol)

C6H9F3:

{"isomer": "FC(F)(F)C1CCCC1", "delta_h_relative_to_the_lowest_isomer_listed_kj_per_mol": 0}
{"isomer": "C=C(C)CCC(F)(F)F", "delta_h_relative_to_the_lowest_isomer_listed_kj_per_mol": 47}
{"isomer": "CC/C=C/CC(F)(F)F", "delta_h_relative_to_the_lowest_isomer_listed_kj_per_mol": 55}
{"isomer": "C=CCCCC(F)(F)F", "delta_h_relative_to_the_lowest_isomer_listed_kj_per_mol": 60}
{"isomer": "CCC/C=C/C(F)(F)F", "delta_h_relative_to_the_lowest_isomer_listed_kj_per_mol": 65}

C13H25NO:

{"isomer": "O[C@@H]1CCC[C@H]2CNCCCC[C@H]2CC1", "delta_h_relative_to_the_lowest_isomer_listed_kj_per_mol": 0}
{"isomer": "O[C@@H]1CCC[C@@H]2CNCCCC[C@@H]2CC1", "delta_h_relative_to_the_lowest_isomer_listed_kj_per_mol": 1}
{"isomer": "O[C@@H]1CCC[C@@H]2CNCCCC[C@H]2CC1", "delta_h_relative_to_the_lowest_isomer_listed_kj_per_mol": 3}
{"isomer": "O[C@@H]1CCC[C@H]2CNCCCC[C@@H]2CC1", "delta_h_relative_to_the_lowest_isomer_listed_kj_per_mol": 5}

C16H25N3O2:

{"isomer": "C=C[C@@H]1C[C@]2(OC)[C@@H](CCN1)CC[C@@H](C#N)[C@H]2NC(C)=O", "delta_h_relative_to_the_lowest_isomer_listed_kj_per_mol": 0}
{"isomer": "C=C[C@@H]1C[C@@]2(OC)[C@@H](CCN1)CC[C@@H](C#N)[C@H]2NC(C)=O", "delta_h_relative_to_the_lowest_isomer_listed_kj_per_mol": 5}
{"isomer": "C=C[C@@H]1C[C@@]2(OC)[C@@H](CCN1)CC[C@H](C#N)[C@H]2NC(C)=O", "delta_h_relative_to_the_lowest_isomer_listed_kj_per_mol": 9}
{"isomer": "C=C[C@@H]1C[C@]2(OC)[C@@H](CCN1)CC[C@@H](C#N)[C@@H]2NC(C)=O", "delta_h_relative_to_the_lowest_isomer_listed_kj_per_mol": 16}

C18H34N2O2SSi:

{"isomer": "C[Si](C)(CC(=O)N[C@@]12CCO[C@@H]1CSCC2)[C@H]1CCC[C@H](N)CC1", "delta_h_relative_to_the_lowest_isomer_listed_kj_per_mol": 0}
{"isomer": "C[Si](C)(CC(=O)N[C@@]12CCO[C@@H]1CSCC2)[C@H]1CCC[C@@H](N)CC1", "delta_h_relative_to_the_lowest_isomer_listed_kj_per_mol": 5}
{"isomer": "C[Si](C)(CC(=O)N[C@@]12CCO[C@@H]1CSCC2)[C@@H]1CCC[C@H](N)CC1", "delta_h_relative_to_the_lowest_isomer_listed_kj_per_mol": 10}
{"isomer": "C[Si](C)(CC(=O)N[C@@]12CCO[C@@H]1CSCC2)[C@@H]1CCC[C@@H](N)CC1", "delta_h_relative_to_the_lowest_isomer_listed_kj_per_mol": 13}

C12H11ClO:

{"isomer": "C=C/C=C(\\Cl)C(=O)Cc1ccccc1", "delta_h_relative_to_the_lowest_isomer_listed_kj_per_mol": 0}
{"isomer": "C=C/C=C(/Cl)C(=O)Cc1ccccc1", "delta_h_relative_to_the_lowest_isomer_listed_kj_per_mol": 10}

C15H16N2:

{"isomer": "C=C[C@@H](N/C=C/c1ccc(C#N)cc1)C(=C)C", "delta_h_relative_to_the_lowest_isomer_listed_kj_per_mol": 0}
{"isomer": "C=C[C@@H](N/C=C\\c1ccc(C#N)cc1)C(=C)C", "delta_h_relative_to_the_lowest_isomer_listed_kj_per_mol": 3}